# Tautomeric equilibria, computed (gas phase, 298.15 K, ±2 kJ/mol)

| tautomer A | tautomer B | ΔH (A to B) (kJ/mol) | ΔG (A to B) (kJ/mol) | B at equilibrium (%) |
| --- | --- | --- | --- | --- |
| NC(=O)COC(=O)C(N)C(N)=O | N=C(C(N)=O)C(O)OC=C(N)O | 198.6 | 196.6 | <1 |
| NC(=O)COC(=O)C(N)C(N)=O | N=C(O)COC(O)=C(N)C(N)=O | 104.9 | 104.4 | <1 |
| NC(=O)COC(=O)C(N)C(N)=O | N=C(O)COC(O)C(=N)C(N)=O | 143.7 | 146.2 | <1 |
| NC(=O)COC(=O)C(N)C(N)=O | N=C(C(=O)OCC(N)=O)C(N)O | 99.2 | 99.6 | <1 |
| N#Cc1c[nH]nc1C(F)(F)F | N#Cc1cn[nH]c1C(F)(F)F | 4.1 | 4.0 | 17 |
| NCCN=CCC=O | NCCN=CC=CO | -16.9 | -11.8 | >99 |
| NCCN=CCC=O | NCCNC=CC=O | -38.4 | -34.6 | >99 |
| CC(=O)CC(=O)Cc1cccs1 | C=C(O)CC(O)=Cc1cccs1 | 75.1 | 78.8 | <1 |
| CC(=O)CC(=O)Cc1cccs1 | C=C(O)CC(=O)Cc1cccs1 | 48.5 | 52.0 | <1 |
| CC(=O)CC(=O)Cc1cccs1 | CC(O)=CC(=O)Cc1cccs1 | -10.2 | -6.8 | 94 |
| CC(=O)CC(=O)Cc1cccs1 | CC(=O)CC(O)=Cc1cccs1 | 23.0 | 25.2 | <1 |
| CC(=O)CC=S | CC(=O)C=CS | -26.8 | -22.5 | >99 |
| CC(=O)CC=S | C=C(O)CC=S | 46.6 | 49.6 | <1 |
| CC(=O)CC=S | CC(O)=CC=S | -27.4 | -19.9 | >99 |
| CC(=O)CC=S | C=C(O)C=CS | 26.5 | 31.0 | <1 |
| COP(=O)(CC(=O)OCCl)OC | COP(=O)(C=C(O)OCCl)OC | 54.1 | 55.7 | <1 |